Computed reaction energies (isolated molecules, 298.15 K, ±0.7 kcal/mol)

| reaction | heat of reaction (kcal/mol) |
| --- | --- |
| N#CC1CCCC1CO -> C=C1CCCC1C#N + water, O | 8.3 |
| COc1ccc(C(O)(C#N)CNC(C)=O)cc1 + water, O -> acetic acid, CC(=O)O + COc1ccc(C(O)(C#N)CN)cc1 | 5.7 |
| CCOC(=O)NCS + water, O -> CCOC(=O)O + NCS | 7.7 |
| CSCC(O)CC=O + hydroxylamine, NO -> CSCC(O)CC=NO + water, O | -12.7 |
| O=[N+]([O-])CC(F)CCF + chlorine, ClCl -> O=[N+]([O-])C(Cl)C(F)CCF + hydrogen chloride, Cl | -23.6 |
| O=C(O)CC1C(=O)NC1Cc1ccccc1 + nitric acid, O[N+](=O)[O-] -> O=C(O)CC1C(=O)NC1Cc1ccccc1[N+](=O)[O-] + water, O | -28.8 |
| CN(C)CC(=O)n1ccc(F)c1 + methane, C -> CC(=O)n1ccc(F)c1 + trimethylamine, CN(C)C | 2.1 |
| C#Cc1c[nH]c2cc(C=O)ccc12 + methylamine, CN -> C#Cc1c[nH]c2cc(C=NC)ccc12 + water, O | -4.6 |
| C=Cc1cc(Br)nc(C(=O)OC)c1 + 1,3-butadiene, C=CC=C -> COC(=O)c1cc(C2CC=CCC2)cc(Br)n1 | -38.4 |
| Cc1ccc([SiH2]CC2CO2)cc1 + water, O -> Cc1ccc([SiH2]CC(O)CO)cc1 | -22.7 |
| OCc1ccccc1C(F)F + methane, C -> Cc1ccccc1CO + FCF | 5.5 |
| CC(C)CC(=O)c1cccc(F)c1 + water, O -> CC(C)CC(O)(O)c1cccc(F)c1 | -2.4 |